Distorted molecules, calculated positions (Å), displacements from the relaxed shape (Å), forces (eV/Å, ±0.009) and work on the way back, half of force times distance (eV). Atoms in the order of the SMILES, hydrogens last

## N#CCc1ccnc(-c2ccc(F)cc2)n1

24
positions, displacements, forces, work
N -1.300 2.396 5.027 0.000 0.000 0.000 0.024 -0.012 -0.033 0.000
C -0.672 2.188 4.079 0.000 0.000 0.000 -0.042 0.016 0.056 0.000
C 0.088 1.900 2.867 0.000 0.000 0.000 -0.003 0.019 0.011 0.000
C -0.571 0.880 1.969 0.000 0.000 0.000 1.775 0.339 -1.308 0.000
C -1.780 0.270 2.261 0.000 0.000 0.000 -1.215 -1.711 -1.382 0.000
C -2.242 -0.646 1.325 0.000 0.000 0.000 1.275 -0.523 -2.100 0.000
N -1.383 -1.019 -0.127 0.199 -0.087 -0.335 -9.601 -1.108 8.232 2.286
C -0.423 -0.285 0.016 0.000 0.000 0.000 5.417 1.420 -3.400 0.000
C 0.322 -0.584 -1.225 0.000 0.000 0.000 2.348 0.952 -0.969 0.000
C -0.202 -1.483 -2.157 0.000 0.000 0.000 0.247 -0.132 -0.499 0.000
C 0.486 -1.765 -3.328 0.000 0.000 0.000 0.058 0.073 0.049 0.000
C 1.700 -1.139 -3.549 0.000 0.000 0.000 0.066 0.101 0.108 0.000
F 2.370 -1.406 -4.680 0.000 0.000 0.000 0.047 -0.025 -0.087 0.000
C 2.249 -0.246 -2.645 0.000 0.000 0.000 0.102 -0.066 -0.207 0.000
C 1.551 0.029 -1.479 0.000 0.000 0.000 -0.119 -0.125 -0.084 0.000
N 0.109 0.611 0.855 0.000 0.000 0.000 -0.594 1.009 2.176 0.000
H 1.079 1.539 3.141 0.000 0.000 0.000 -0.015 -0.007 -0.013 0.000
H 0.231 2.823 2.306 0.000 0.000 0.000 -0.006 -0.035 -0.001 0.000
H -2.331 0.490 3.162 0.000 0.000 0.000 -0.100 -0.043 0.035 0.000
H -3.178 -1.169 1.477 0.000 0.000 0.000 0.142 -0.094 -0.290 0.000
H -1.151 -1.954 -1.954 0.000 0.000 0.000 0.201 -0.027 -0.269 0.000
H 0.097 -2.453 -4.063 0.000 0.000 0.000 -0.007 -0.011 0.000 0.000
H 3.200 0.216 -2.861 0.000 0.000 0.000 0.009 -0.005 -0.020 0.000
H 1.952 0.722 -0.755 0.000 0.000 0.000 -0.011 -0.007 -0.006 0.000

Sum of the work: 2.286 eV. Energy above the relaxed shape: 2.899 eV

## ClC/C=C\C=C\c1ccccc1

23
positions, displacements, forces, work
Cl -3.609 -1.572 3.224 0.006 -0.013 0.005 -0.007 0.008 0.144 0.000
C -1.932 -0.929 3.466 0.003 0.014 0.032 -0.373 -0.185 -3.432 0.057
C -1.900 0.506 3.081 -0.030 -0.003 -0.051 0.091 0.542 1.540 0.041
C -1.252 1.062 2.039 0.014 0.005 -0.025 -1.259 0.775 1.158 0.021
C -0.617 0.359 1.011 -0.027 0.008 0.016 1.975 -0.801 -2.267 0.048
C 0.031 1.001 -0.011 0.026 0.000 0.010 -0.432 -2.438 -0.370 0.007
C 0.690 0.360 -1.205 -0.013 -0.039 -0.048 -0.253 3.533 2.068 0.117
C 0.721 -0.963 -1.394 0.003 0.018 0.006 0.364 -2.238 -1.618 0.024
C 1.392 -1.495 -2.496 -0.007 0.005 -0.005 0.730 0.124 -0.403 0.001
C 2.109 -0.650 -3.369 0.031 0.004 -0.003 -1.254 -0.170 1.149 0.022
C 2.077 0.727 -3.157 0.009 0.010 -0.016 0.084 -0.136 0.227 0.002
C 1.379 1.231 -2.058 -0.005 -0.004 -0.012 0.398 0.412 -0.623 -0.002
H -1.688 -1.135 4.444 -0.005 0.012 -0.027 0.519 -0.207 2.142 0.031
H -1.318 -1.542 2.784 -0.013 0.001 -0.005 -0.204 0.295 0.522 0.000
H -2.348 1.162 3.848 0.017 0.001 0.007 0.107 -0.231 -0.673 0.002
H -1.313 2.153 1.951 -0.029 0.016 -0.023 0.162 -0.427 -0.007 0.006
H -0.539 -0.740 1.021 0.038 -0.009 -0.001 -0.327 0.620 0.158 0.009
H 0.018 2.043 -0.041 0.035 -0.043 -0.029 -0.031 1.630 0.072 0.037
H 0.174 -1.618 -0.775 -0.013 0.035 -0.033 -0.425 -0.597 0.693 0.019
H 1.423 -2.572 -2.671 0.026 -0.006 -0.006 -0.134 0.348 0.114 0.003
H 2.595 -1.080 -4.201 -0.010 -0.018 0.015 0.566 -0.245 -0.721 0.006
H 2.629 1.376 -3.827 0.042 -0.007 -0.013 -0.134 0.068 0.118 0.004
H 1.398 2.317 -1.875 0.023 0.014 -0.002 -0.163 -0.679 0.006 0.007

Sum of the work: 0.462 eV. Energy above the relaxed shape: 0.449 eV